# Geometry (computed, gas phase, Å, at the energy minimum)

## CC(C)[C@@H]1CCC[C@@H](C(F)(F)F)O1, C9H15F3O

Rotational constants (GHz): 1.249, 0.575, 0.465

28
CC(C)[C@@H]1CCC[C@@H](C(F)(F)F)O1 C9H15F3O
H 1.566 -1.429 -0.515
F -2.878 -1.018 2.501
H -0.259 -2.942 0.631
H 1.813 2.467 -0.706
H 1.650 -2.110 1.866
F -1.355 0.498 2.341
H 0.800 -0.652 2.340
F -3.035 0.521 0.999
O -0.950 -0.482 -0.455
H -2.262 -1.814 0.228
C 0.591 0.908 -1.578
C 1.352 -0.691 0.264
H -0.833 -2.506 2.233
H -0.710 2.610 -1.304
C -0.424 -2.102 1.307
H 2.060 2.236 -2.434
H 2.266 -0.128 0.449
C -2.178 -0.283 1.625
H 0.095 1.034 0.499
H -1.487 1.249 -2.113
C 0.270 0.246 -0.245
H 2.751 1.091 -1.292
H 0.718 0.105 -2.311
C 0.902 -1.388 1.542
C -0.557 1.805 -2.026
C 1.882 1.714 -1.494
H -0.330 2.260 -2.990
C -1.458 -1.201 0.639

## CC(C)[C@@H]1CCC[C@@H](CO)O1, C9H18O2

Rotational constants (GHz): 1.728, 0.776, 0.621

29
CC(C)[C@@H]1CCC[C@@H](CO)O1 C9H18O2
H 2.820 -0.492 1.021
C 0.726 -0.936 1.007
H 1.613 -2.406 2.294
C -0.715 0.692 -0.031
C 1.877 0.053 1.095
C -1.227 1.044 -2.469
H -1.692 -1.823 -0.586
H -2.042 -1.559 -2.300
O -0.533 -0.269 1.014
H -0.338 -0.641 3.242
H -2.112 1.612 -2.174
C 1.767 1.108 0.001
H -0.122 -2.625 2.002
H -1.455 0.542 -3.410
H 0.258 2.486 -0.737
C -0.867 0.018 -1.399
H 0.270 2.268 1.004
H 1.935 0.650 -0.977
H 0.082 -0.446 -1.681
H 0.825 -1.535 0.092
C 0.663 -1.885 2.187
H 1.845 0.529 2.076
C 0.384 1.746 0.052
H 2.538 1.869 0.127
H -1.676 1.156 0.206
O 0.428 -1.200 3.400
C -1.933 -1.069 -1.332
H -0.419 1.749 -2.657
H -2.899 -0.635 -1.065

## CC(C)[C@@H]1CCC[C@@H](Cc2ccccc2)O1, C15H22O

Rotational constants (GHz): 0.882, 0.353, 0.292

38
CC(C)[C@@H]1CCC[C@@H](Cc2ccccc2)O1 C15H22O
C 2.662 -0.815 1.088
H 3.174 1.331 -2.380
H 2.781 -2.970 1.123
C -3.744 0.628 -1.390
H -1.559 -1.128 2.189
C 0.704 -2.364 1.117
H -1.989 -2.223 0.873
H -4.395 2.673 -1.286
H 0.290 -3.304 0.748
C -3.842 1.882 -0.798
H -0.148 -1.226 -0.491
C -3.226 2.113 0.428
H 0.837 2.487 -0.764
C -2.513 1.098 1.055
H -0.296 1.184 -1.096
C -1.572 -1.240 1.103
C -0.134 -1.203 0.608
C 1.734 0.291 0.592
C -3.033 -0.386 -0.757
H 3.677 -0.650 0.730
C 2.155 -2.195 0.680
H 2.690 -0.757 2.179
H 0.643 -2.379 2.209
C 3.160 1.078 -1.321
H 2.225 -2.316 -0.404
H -2.019 1.284 1.998
C 0.704 1.554 -1.315
H -4.222 0.438 -2.341
H 3.401 1.985 -0.761
H 1.610 -0.381 -1.458
H 3.951 0.351 -1.143
C -2.407 -0.163 0.470
H 0.767 1.780 -2.379
O 0.407 0.033 1.051
H 2.001 1.230 1.086
H -2.962 -1.362 -1.220
H -3.297 3.086 0.894
C 1.785 0.554 -0.918

## CC(C)[C@@H]1CCC[C@@H](Cl)O1, C8H15ClO

Rotational constants (GHz): 1.692, 0.832, 0.662

25
CC(C)[C@@H]1CCC[C@@H](Cl)O1 C8H15ClO
H 0.921 -2.326 -1.308
C -0.576 2.367 0.005
C -1.103 -2.249 -0.589
H 1.405 -0.461 0.326
H 0.399 1.467 2.424
H -0.385 3.421 0.207
H 1.017 0.036 -2.058
C 0.680 1.549 0.284
H 2.068 1.209 1.919
H -1.676 -1.918 1.483
Cl 0.526 -2.710 1.557
C -0.009 -1.808 -1.551
H -1.210 -3.331 -0.563
C 0.193 -0.302 -1.427
H 1.469 1.873 -0.403
H 1.376 2.833 1.879
C -0.840 -1.738 0.816
H -0.711 0.217 -1.752
H -0.277 -2.081 -2.571
O -0.570 -0.389 0.874
C 0.493 0.061 0.016
H -0.904 2.283 -1.030
H -2.059 -1.820 -0.900
C 1.162 1.778 1.712
H -1.390 2.041 0.650

## CC(C)[C@@H]1CCC[C@H](Cl)O1, C8H15ClO

Rotational constants (GHz): 1.768, 0.732, 0.541

25
CC(C)[C@@H]1CCC[C@H](Cl)O1 C8H15ClO
Cl 2.829 -0.135 -2.499
H 2.821 1.224 0.006
C 2.681 0.159 0.195
H -3.033 0.156 -1.956
C 0.416 0.443 1.238
H -2.298 0.713 1.633
C 1.945 -0.431 -0.986
H 2.301 0.431 2.304
H -1.436 1.470 -0.558
H 1.810 -1.131 1.677
H -3.548 0.490 0.416
H -0.202 0.181 2.096
H -2.620 -0.895 0.978
C 1.840 -0.062 1.449
H -0.250 -1.243 0.079
C -2.054 -0.242 -1.689
O 0.678 0.136 -1.142
H -2.158 -1.322 -1.562
H 3.662 -0.306 0.287
H -1.368 -0.061 -2.512
H 0.412 1.532 1.141
C -1.554 0.394 -0.398
C -2.556 0.166 0.728
C -0.181 -0.148 -0.030
H 1.862 -1.519 -0.894

## CC(C)[C@@H]1CCC[C@@H](F)O1, C8H15FO

Rotational constants (GHz): 2.194, 0.949, 0.757

25
CC(C)[C@@H]1CCC[C@@H](F)O1 C8H15FO
C 1.341 1.742 0.787
H -2.846 -0.270 -2.176
H -0.410 -0.869 -1.899
H 0.746 1.965 1.674
H -0.836 0.072 0.946
F 0.972 -0.556 2.576
H 3.044 0.520 0.280
C 2.362 0.664 1.120
C -2.199 0.231 -1.458
H -1.838 1.148 -1.919
H 2.374 -1.481 1.493
C -1.065 -0.700 -1.039
H 2.956 0.924 1.995
O 0.807 -1.032 0.370
H 1.846 2.664 0.497
H -2.811 0.502 -0.595
C -1.629 -2.039 -0.581
H -0.838 -2.734 -0.315
C 0.424 1.255 -0.329
H -2.235 -2.485 -1.369
H -2.268 -1.901 0.294
H 0.994 1.113 -1.252
C 1.673 -0.657 1.373
H -0.351 1.994 -0.528
C -0.215 -0.069 0.053